Calculated conformers of C=C[C@H](N/C=C/CC(=O)O)B(O)O (gas phase, atoms numbered as in the SMILES, hydrogens last, ±0.1 kcal/mol)

conformer	shape	ΔE (kcal/mol)
1	C1-C2-C3-N4 -143°; C2-C3-N4-C5 79°; C3-N4-C5-C6 -14°; C5-C6-C7-C8 -112°; C6-C7-C8-O9 114°; hydrogen bond N4-H···O12 2.27 Å	0.00
2	C1-C2-C3-N4 -144°; C2-C3-N4-C5 78°; C3-N4-C5-C6 -13°; C5-C6-C7-C8 110°; C6-C7-C8-O9 -114°; hydrogen bond N4-H···O12 2.27 Å	0.00
3	C1-C2-C3-N4 -144°; C2-C3-N4-C5 63°; C3-N4-C5-C6 14°; C5-C6-C7-C8 114°; C6-C7-C8-O9 -111°	2.31
4	C1-C2-C3-N4 -131°; C2-C3-N4-C5 -176°; C3-N4-C5-C6 -17°; C5-C6-C7-C8 -113°; C6-C7-C8-O9 113°	6.53
5	C1-C2-C3-N4 -131°; C2-C3-N4-C5 54°; C3-N4-C5-C6 -150°; C5-C6-C7-C8 -115°; C6-C7-C8-O9 117°	6.81